## Computed enthalpies of homolysis (isolated molecules, 298.15 K, some bonds left out, from a machine-learned potential, ±0.5 kcal/mol)

### Sc1cncnn1

bond: radicals formed, enthalpy of homolysis (kcal/mol)
C-S: [SH] + [c]1cncnn1, 85.8
S-H: [S]c1cncnn1 + [H], 87.3
C-H: Sc1[c]ncnn1 + [H], 104.9
C-H: Sc1cn[c]nn1 + [H], 111.2

### NCCNS(=O)(=O)C[N+](=O)[O-]

C-N: [NH2] + [CH2]CNS(=O)(=O)C[N+](=O)[O-], 88.5
C-C: [CH2]N + [CH2]NS(=O)(=O)C[N+](=O)[O-], 81.0
C-N: [CH2]CN + [NH]S(=O)(=O)C[N+](=O)[O-], 96.6
N-S: [NH]CCN + O=[N+]([O-])C[S](=O)=O, 80.2
C-S: NCCN[S](=O)=O + [CH2][N+](=O)[O-], 67.4
N-H: [NH]CCNS(=O)(=O)C[N+](=O)[O-] + [H], 101.4
C-H: N[CH]CNS(=O)(=O)C[N+](=O)[O-] + [H], 93.3
C-H: NC[CH]NS(=O)(=O)C[N+](=O)[O-] + [H], 94.2
N-H: NCC[N]S(=O)(=O)C[N+](=O)[O-] + [H], 104.3
C-H: NCCNS(=O)(=O)[CH][N+](=O)[O-] + [H], 101.3
C-N: [CH2]S(=O)(=O)NCCN + O=[N+][O-], 56.7

### COC(=O)N1CCCC1=O

C-O: [CH3] + [O]C(=O)N1CCCC1=O, 86.8
C-O: C[O] + O=[C]N1CCCC1=O, 98.3
C-N: CO[C]=O + O=C1CCC[N]1, 101.3
C-H: [CH2]OC(=O)N1CCCC1=O + [H], 99.8
C-H: COC(=O)N1[CH]CCC1=O + [H], 95.2
C-H: COC(=O)N1C[CH]CC1=O + [H], 98.3
C-H: COC(=O)N1CC[CH]C1=O + [H], 94.4

### N#CCNS(=O)(=O)c1cccc(O)c1

C-C: [C]#N + [CH2]NS(=O)(=O)c1cccc(O)c1, 111.8
C-N: [CH2]C#N + [NH]S(=O)(=O)c1cccc(O)c1, 80.9
N-S: N#CC[NH] + O=[S](=O)c1cccc(O)c1, 73.9
C-S: N#CCN[S](=O)=O + Oc1c[c]ccc1, 86.7
C-O: N#CCNS(=O)(=O)c1c[c]ccc1 + [OH], 112.1
C-H: N#C[CH]NS(=O)(=O)c1cccc(O)c1 + [H], 86.9
N-H: N#CC[N]S(=O)(=O)c1cccc(O)c1 + [H], 103.0
C-H: N#CCNS(=O)(=O)c1[c]ccc(O)c1 + [H], 115.2
C-H: N#CCNS(=O)(=O)c1c[c]cc(O)c1 + [H], 113.4
C-H: N#CCNS(=O)(=O)c1cc[c]c(O)c1 + [H], 113.9
O-H: N#CCNS(=O)(=O)c1cccc([O])c1 + [H], 90.1
C-H: N#CCNS(=O)(=O)c1[c]c(O)ccc1 + [H], 113.5

### COC(=O)CP

C-O: [CH3] + [O]C(=O)CP, 87.6
C-O: C[O] + O=[C]CP, 99.7
C-C: CO[C]=O + [CH2]P, 89.8
C-P: [CH2]C(=O)OC + [PH2], 67.5
C-H: COC(=O)[CH]P + [H], 91.9
P-H: COC(=O)C[PH] + [H], 82.1

### CSc1cc(C=O)on1

C-S: [CH3] + O=Cc1cc([S])no1, 73.6
C-S: C[S] + O=Cc1c[c]no1, 92.6
C-C: CSc1c[c]on1 + [CH]=O, 101.7
C-H: [CH2]Sc1cc(C=O)on1 + [H], 96.1
C-H: CSc1[c]c(C=O)on1 + [H], 122.8
C-H: CSc1cc([C]=O)on1 + [H], 92.4

### CSCCCC(C)(C)C

C-S: [CH3] + CC(C)(C)CCC[S], 73.0
C-S: C[S] + [CH2]CCC(C)(C)C, 72.9
C-C: [CH2]SC + [CH2]CC(C)(C)C, 80.9
C-C: [CH2]CSC + [CH2]C(C)(C)C, 87.9
C-C: [CH2]CCSC + C[C](C)C, 85.8
C-C: CSCCC[C](C)C + [CH3], 86.9
C-H: [CH2]SCCCC(C)(C)C + [H], 93.2
C-H: CS[CH]CCC(C)(C)C + [H], 92.7
C-H: CSC[CH]CC(C)(C)C + [H], 96.6
C-H: CSCC[CH]C(C)(C)C + [H], 99.0
C-H: [CH2]C(C)(C)CCCSC + [H], 101.9

### C=CCOC(=O)c1cccc(SC)c1

C-C: [CH]=C + [CH2]OC(=O)c1cccc(SC)c1, 99.2
C-O: [CH2]C=C + CSc1cccc(C([O])=O)c1, 74.0
C-O: C=CC[O] + CSc1cccc([C]=O)c1, 100.5
C-C: C=CCO[C]=O + CSc1c[c]ccc1, 107.7
C-S: C=CCOC(=O)c1c[c]ccc1 + C[S], 86.9
C-S: C=CCOC(=O)c1cccc([S])c1 + [CH3], 68.3
C-H: [CH]=CCOC(=O)c1cccc(SC)c1 + [H], 111.3
C-H: C=[C]COC(=O)c1cccc(SC)c1 + [H], 109.7
C-H: C=C[CH]OC(=O)c1cccc(SC)c1 + [H], 83.1
C-H: C=CCOC(=O)c1[c]ccc(SC)c1 + [H], 114.4
C-H: C=CCOC(=O)c1c[c]cc(SC)c1 + [H], 112.9
C-H: C=CCOC(=O)c1cc[c]c(SC)c1 + [H], 113.4
C-H: [CH2]Sc1cccc(C(=O)OCC=C)c1 + [H], 94.4
C-H: C=CCOC(=O)c1[c]c(SC)ccc1 + [H], 114.2